Conformers, computed (isolated molecules, atoms numbered as in the SMILES, hydrogens last, from a machine-learned potential, ±0.4 kJ/mol)

**CC(=O)NCOc1nc(CCC[C@H]2CCC[C@@H]3CSCS[C@@H]23)no1**

conformer: shape | energy above the lowest (kJ/mol)
1: C1-C2-N4-C5 171°; C2-N4-C5-O6 -86°; N4-C5-O6-C7 -63°; C5-O6-C7-N8 3°; N8-C9-C10-C11 -79° | 0.0
2: C1-C2-N4-C5 -14°; C2-N4-C5-O6 -76°; N4-C5-O6-C7 -71°; C5-O6-C7-N8 2°; N8-C9-C10-C11 -111° | 2.1
3: C1-C2-N4-C5 -177°; C2-N4-C5-O6 -93°; N4-C5-O6-C7 -68°; C5-O6-C7-N8 8°; N8-C9-C10-C11 -49° | 6.2
4: C1-C2-N4-C5 174°; C2-N4-C5-O6 -90°; N4-C5-O6-C7 -70°; C5-O6-C7-N8 -177°; N8-C9-C10-C11 167° | 14.8
5: C1-C2-N4-C5 176°; C2-N4-C5-O6 -90°; N4-C5-O6-C7 -67°; C5-O6-C7-N8 1°; N8-C9-C10-C11 173° | 16.5

**CC(=O)NCOc1nnco1**

1: C1-C2-N4-C5 -175°; C2-N4-C5-O6 91°; N4-C5-O6-C7 66°; C5-O6-C7-N8 -4° | 0.0
2: C1-C2-N4-C5 -13°; C2-N4-C5-O6 -76°; N4-C5-O6-C7 -69°; C5-O6-C7-N8 -1° | 10.2
3: C1-C2-N4-C5 -172°; C2-N4-C5-O6 85°; N4-C5-O6-C7 179°; C5-O6-C7-N8 -3° | 13.3
4: C1-C2-N4-C5 12°; C2-N4-C5-O6 78°; N4-C5-O6-C7 179°; C5-O6-C7-N8 0° | 17.7

**CC(=O)NCOc1nnnc2c([N+](=O)[O-])c(F)ccc12**

1: C1-C2-N4-C5 173°; C2-N4-C5-O6 -85°; N4-C5-O6-C7 -69°; C5-O6-C7-N8 1°; C11-C12-N13-O14 -95° | 0.0
2: C1-C2-N4-C5 175°; C2-N4-C5-O6 -87°; N4-C5-O6-C7 -69°; C5-O6-C7-N8 1°; C11-C12-N13-O14 90° | 0.0
3: C1-C2-N4-C5 -13°; C2-N4-C5-O6 -76°; N4-C5-O6-C7 -71°; C5-O6-C7-N8 -1°; C11-C12-N13-O14 91° | 13.1
4: C1-C2-N4-C5 175°; C2-N4-C5-O6 -83°; N4-C5-O6-C7 179°; C5-O6-C7-N8 4°; C11-C12-N13-O14 92° | 13.5
5: C1-C2-N4-C5 -13°; C2-N4-C5-O6 -78°; N4-C5-O6-C7 -179°; C5-O6-C7-N8 -1°; C11-C12-N13-O14 -92° | 18.7

**CC(=O)NC[P@](C)[C@H]1C[C@@H]2CC[C@H](Nc3ccccc3)CN[C@H]2O1**

1: C1-C2-N4-C5 170°; C2-N4-C5-P6 -112°; N4-C5-P6-C7 41°; C5-P6-C8-C9 -69°; C12-C13-N14-C15 -55°; hydrogen bond N4-H···O24 2.05 Å | 0.0
2: C1-C2-N4-C5 -179°; C2-N4-C5-P6 107°; N4-C5-P6-C7 -74°; C5-P6-C8-C9 -68°; C12-C13-N14-C15 152° | 1.9
3: C1-C2-N4-C5 179°; C2-N4-C5-P6 -103°; N4-C5-P6-C7 63°; C5-P6-C8-C9 -161°; C12-C13-N14-C15 84° | 3.1
4: C1-C2-N4-C5 -178°; C2-N4-C5-P6 100°; N4-C5-P6-C7 -77°; C5-P6-C8-C9 -180°; C12-C13-N14-C15 64° | 7.8
5: C1-C2-N4-C5 -169°; C2-N4-C5-P6 106°; N4-C5-P6-C7 176°; C5-P6-C8-C9 -177°; C12-C13-N14-C15 79°; hydrogen bond N4-H···O24 2.18 Å | 8.8